Computed bond lengths and angles of Cc1c(F)ncc2ccc(C(=O)OC3CCCC3)cc12 (gas phase, atoms numbered as in the SMILES, hydrogens last)

| bond | length (Å) |
| --- | --- |
| C1-C2 | 1.498 |
| C2:C3 | 1.373 |
| C3-F4 | 1.338 |
| C3:N5 | 1.332 |
| N5:C6 | 1.314 |
| C6:C7 | 1.412 |
| C7:C8 | 1.416 |
| C8:C9 | 1.367 |
| C9:C10 | 1.416 |
| C10-C11 | 1.491 |
| C11=O12 | 1.207 |
| C11-O13 | 1.338 |
| O13-C14 | 1.450 |
| C14-C15 | 1.537 |
| C15-C16 | 1.544 |
| C16-C17 | 1.531 |
| C17-C18 | 1.527 |
| C10:C19 | 1.374 |
| C19:C20 | 1.417 |
| C20:C2 | 1.420 |
| C20:C7 | 1.415 |
| C18-C14 | 1.520 |
| C1-H21 | 1.090 |
| C1-H22 | 1.085 |
| C1-H23 | 1.090 |
| C6-H24 | 1.084 |
| C8-H25 | 1.082 |
| C9-H26 | 1.080 |
| C14-H27 | 1.086 |
| C15-H28 | 1.088 |
| C15-H29 | 1.088 |
| C16-H30 | 1.091 |
| C16-H31 | 1.088 |
| C17-H32 | 1.091 |
| C17-H33 | 1.088 |
| C18-H34 | 1.092 |
| C18-H35 | 1.088 |
| C19-H36 | 1.079 |

| angle | value (degrees) |
| --- | --- |
| C1-C2-C3 | 122.4 |
| C1-C2-C20 | 122.0 |
| C3-C2-C20 | 115.6 |
| C2-C3-F4 | 118.8 |
| C2-C3-N5 | 127.3 |
| F4-C3-N5 | 113.9 |
| C3-N5-C6 | 117.0 |
| N5-C6-C7 | 123.5 |
| C6-C7-C8 | 122.0 |
| C6-C7-C20 | 117.9 |
| C8-C7-C20 | 120.1 |
| C7-C8-C9 | 120.3 |
| C8-C9-C10 | 119.8 |
| C9-C10-C11 | 117.4 |